# Molecules in contact, computed (isolated molecules, best geometry found, against the relaxed molecules far apart, machine-learned potential, ±0.1 kcal/mol)

pair,interaction energy (kcal/mol)
C=C[C@@H]1C[C@@H]1Br with CO (methanol),-5.3